## Isomers, calculated (gas phase, 298.15 K, from a machine-learned potential, ±0.3 kcal/mol)

### C14H11NOS

{"isomer": "N#Cc1ccc([C@H](O)/C=C/c2cccs2)cc1", "enthalpy_above_the_lowest_of_these_kcal_per_mol": 0.0}
{"isomer": "N#Cc1ccc([C@H](O)/C=C\\c2cccs2)cc1", "enthalpy_above_the_lowest_of_these_kcal_per_mol": 2.0}

### C11H9F3OS

{"isomer": "O=C(/C=C/c1ccc(C(F)(F)F)cc1)CS", "enthalpy_above_the_lowest_of_these_kcal_per_mol": 0.0}
{"isomer": "O=C(/C=C\\c1ccc(C(F)(F)F)cc1)CS", "enthalpy_above_the_lowest_of_these_kcal_per_mol": 4.2}

### C7H9NO

{"isomer": "NC/C=C/c1ccco1", "enthalpy_above_the_lowest_of_these_kcal_per_mol": 0.0}
{"isomer": "NC/C=C\\c1ccco1", "enthalpy_above_the_lowest_of_these_kcal_per_mol": 1.9}